# Isomers, computed (isolated molecules, 298.15 K, from a machine-learned potential, ±0.011 eV)

## C15H17F3N2O2S

isomer	enthalpy above the lowest of these (eV)
CC(=O)C[C@]12CCC[C@@H](C(F)(F)F)S[C@H]1c1cncnc1CO2	0.000
CC(=O)C[C@]12CCC[C@H](C(F)(F)F)S[C@H]1c1cncnc1CO2	0.056
CC(=O)C[C@]12CCC[C@@H](C(F)(F)F)S[C@@H]1c1cncnc1CO2	0.059
CC(=O)C[C@]12CCC[C@H](C(F)(F)F)S[C@@H]1c1cncnc1CO2	0.104

## C9H7F2NO

isomer	enthalpy above the lowest of these (eV)
O=C1N[C@H](c2ccc(F)cc2)[C@H]1F	0.000
O=C1N[C@H](c2ccc(F)cc2)[C@@H]1F	0.024

## C7H11NO

isomer	enthalpy above the lowest of these (eV)
O=CC/C=N/CC1CC1	0.000
O=CC/C=N\CC1CC1	0.160

## C13H23FN4OSSi

isomer	enthalpy above the lowest of these (eV)
CC(C)N(C(=O)c1nnc(N[Si](C)(C)C)s1)[C@H]1[C@H](C)[C@@H]1F	0.000
CC(C)N(C(=O)c1nnc(N[Si](C)(C)C)s1)[C@H]1[C@@H](C)[C@@H]1F	0.005
CC(C)N(C(=O)c1nnc(N[Si](C)(C)C)s1)[C@H]1[C@H](C)[C@H]1F	0.041
CC(C)N(C(=O)c1nnc(N[Si](C)(C)C)s1)[C@H]1[C@@H](C)[C@H]1F	0.105

## C11H7FN2O2

isomer	enthalpy above the lowest of these (eV)
N#C[C@H]1C(=O)NC(=O)[C@@H]1c1ccc(F)cc1	0.000
N#C[C@H]1C(=O)NC(=O)[C@H]1c1ccc(F)cc1	0.053

## C9H14F2N4OS

isomer	enthalpy above the lowest of these (eV)
ON[C@H]1CCc2nnsc2C[C@H]1NCC(F)F	0.000
ON[C@H]1CCc2nnsc2C[C@@H]1NCC(F)F	0.007

## C15H23NOS2

isomer	enthalpy above the lowest of these (eV)
COc1sccc1CS[C@H]1CCC[C@H]2CCNC[C@@H]21	0.000
COc1sccc1CS[C@H]1CCC[C@@H]2CCNC[C@H]21	0.177
COc1sccc1CS[C@H]1CCC[C@@H]2CCNC[C@@H]21	0.216
COc1sccc1CS[C@H]1CCC[C@H]2CCNC[C@H]21	0.320

## C6H13NO3S

isomer	enthalpy above the lowest of these (eV)
CSC[C@H](O)[C@H](O)NC(C)=O	0.000
CSC[C@H](O)[C@@H](O)NC(C)=O	0.077